Calculated effects of one substituent (gas phase, 298.15 K, ±2 kJ/mol)

**Bond dissociation enthalpy**

substituent: molecule; product; bond dissociation enthalpy (kJ/mol)
tert-butyl: CC(C)(C)c1ccc(C(=O)OO)cc1; CC(C)(C)c1c[c]c(C(=O)OO)cc1 + [H]; 475.3
benzyl: O=C(OO)c1ccc(Cc2ccccc2)cc1; O=C(OO)c1[c]cc(Cc2ccccc2)cc1 + [H]; 476.2
phenyl: O=C(OO)c1ccc(-c2ccccc2)cc1; O=C(OO)c1[c]cc(-c2ccccc2)cc1 + [H]; 476.4
H: peroxycarboxybenzene, O=C(OO)c1ccccc1; O=C(OO)c1[c]cccc1 + [H]; 476.7
hydroxy: O=C(OO)c1ccc(O)cc1; O=C(OO)c1[c]cc(O)cc1 + [H]; 477.0
mercapto: O=C(OO)c1ccc(S)cc1; O=C(OO)c1[c]cc(S)cc1 + [H]; 477.2
ethynyl: C#Cc1ccc(C(=O)OO)cc1; C#Cc1c[c]c(C(=O)OO)cc1 + [H]; 477.8
methyl: Cc1ccc(C(=O)OO)cc1; Cc1c[c]c(C(=O)OO)cc1 + [H]; 480.4

**Deprotonation enthalpy**

substituent: molecule; product; deprotonation enthalpy (kJ/mol)
acetamido: CC(=O)NCCCC[N+](=O)[O-]; CC(=O)NCCC[CH-][N+](=O)[O-]; 1425.0
methylsulfonyl: CS(=O)(=O)CCCC[N+](=O)[O-]; CS(=O)(=O)CCC[CH-][N+](=O)[O-]; 1432.9
carbamoyl: NC(=O)CCCC[N+](=O)[O-]; NC(=O)CCC[CH-][N+](=O)[O-]; 1436.7
cyano: N#CCCCC[N+](=O)[O-]; N#CCCC[CH-][N+](=O)[O-]; 1446.2
nitro: O=[N+]([O-])CCCC[N+](=O)[O-]; O=[N+]([O-])[CH-]CCC[N+](=O)[O-]; 1452.9
acetyl: CC(=O)CCCC[N+](=O)[O-]; CC(=O)CCC[CH-][N+](=O)[O-]; 1458.0
trifluoromethyl: O=[N+]([O-])CCCCC(F)(F)F; O=[N+]([O-])[CH-]CCCC(F)(F)F; 1460.4
formyl: O=CCCCC[N+](=O)[O-]; O=CCCC[CH-][N+](=O)[O-]; 1460.6
bromo: O=[N+]([O-])CCCCBr; O=[N+]([O-])[CH-]CCCBr; 1465.1
fluoro: O=[N+]([O-])CCCCF; O=[N+]([O-])[CH-]CCCF; 1466.1
chloro: O=[N+]([O-])CCCCCl; O=[N+]([O-])[CH-]CCCCl; 1467.3
aminomethyl: NCCCCC[N+](=O)[O-]; NCCCC[CH-][N+](=O)[O-]; 1467.8
amino: NCCCC[N+](=O)[O-]; NCCC[CH-][N+](=O)[O-]; 1468.4
mercapto: O=[N+]([O-])CCCCS; O=[N+]([O-])[CH-]CCCS; 1469.4
methoxycarbonyl: COC(=O)CCCC[N+](=O)[O-]; COC(=O)CCC[CH-][N+](=O)[O-]; 1470.1
acetoxy: CC(=O)OCCCC[N+](=O)[O-]; CC(=O)OCCC[CH-][N+](=O)[O-]; 1472.7
ethynyl: C#CCCCC[N+](=O)[O-]; C#CCCC[CH-][N+](=O)[O-]; 1473.6
methylthio: CSCCCC[N+](=O)[O-]; CSCCC[CH-][N+](=O)[O-]; 1473.9
carboxy: O=C(O)CCCC[N+](=O)[O-]; O=C(O)CCC[CH-][N+](=O)[O-]; 1476.6
phenyl: O=[N+]([O-])CCCCc1ccccc1; O=[N+]([O-])[CH-]CCCc1ccccc1; 1477.1
hydroxymethyl: O=[N+]([O-])CCCCCO; O=[N+]([O-])[CH-]CCCCO; 1479.7
methoxy: COCCCC[N+](=O)[O-]; COCCC[CH-][N+](=O)[O-]; 1480.3
hydroxy: O=[N+]([O-])CCCCO; O=[N+]([O-])[CH-]CCCO; 1480.3
vinyl: C=CCCCC[N+](=O)[O-]; C=CCCC[CH-][N+](=O)[O-]; 1482.2
benzyl: O=[N+]([O-])CCCCCc1ccccc1; O=[N+]([O-])[CH-]CCCCc1ccccc1; 1482.5
dimethylamino: CN(C)CCCC[N+](=O)[O-]; CN(C)CCC[CH-][N+](=O)[O-]; 1484.7
tert-butyl: CC(C)(C)CCCC[N+](=O)[O-]; CC(C)(C)CCC[CH-][N+](=O)[O-]; 1485.1
cyclopropyl: O=[N+]([O-])CCCCC1CC1; O=[N+]([O-])[CH-]CCCC1CC1; 1485.8
isopropyl: CC(C)CCCC[N+](=O)[O-]; CC(C)CCC[CH-][N+](=O)[O-]; 1486.9
ethyl: CCCCCC[N+](=O)[O-]; CCCCC[CH-][N+](=O)[O-]; 1487.0
methyl: CCCCC[N+](=O)[O-]; CCCC[CH-][N+](=O)[O-]; 1488.9
H: CCCC[N+](=O)[O-]; CCC[CH-][N+](=O)[O-]; 1489.6

**Proton affinity**

substituent: molecule; product; proton affinity (kJ/mol)
nitro: O=[N+]([O-])c1c[nH]c(S)n1; O=[N+]([O-])c1c[nH]c(S)[nH+]1; 876.3
trifluoromethyl: FC(F)(F)c1c[nH]c(S)n1; FC(F)(F)c1c[nH]c(S)[nH+]1; 893.5
methylsulfonyl: CS(=O)(=O)c1c[nH]c(S)n1; CS(=O)(=O)c1c[nH]c(S)[nH+]1; 902.1
chloro: Sc1nc(Cl)c[nH]1; Sc1[nH]cc(Cl)[nH+]1; 915.4
formyl: O=Cc1c[nH]c(S)n1; O=Cc1c[nH]c(S)[nH+]1; 916.7
bromo: Sc1nc(Br)c[nH]1; Sc1[nH]cc(Br)[nH+]1; 919.9
carbamoyl: NC(=O)c1c[nH]c(S)n1; NC(=O)c1c[nH]c(S)[nH+]1; 922.8
hydroxy: Oc1c[nH]c(S)n1; Oc1c[nH]c(S)[nH+]1; 926.1
acetyl: CC(=O)c1c[nH]c(S)n1; CC(=O)c1c[nH]c(S)[nH+]1; 931.1
methoxycarbonyl: COC(=O)c1c[nH]c(S)n1; COC(=O)c1c[nH]c(S)[nH+]1; 939.9
acetoxy: CC(=O)Oc1c[nH]c(S)n1; CC(=O)Oc1c[nH]c(S)[nH+]1; 941.3
vinyl: C=Cc1c[nH]c(S)n1; C=Cc1c[nH]c(S)[nH+]1; 943.6
methylthio: CSc1c[nH]c(S)n1; CSc1c[nH]c(S)[nH+]1; 945.6
methoxy: COc1c[nH]c(S)n1; COc1c[nH]c(S)[nH+]1; 946.7
amino: Nc1c[nH]c(S)n1; Nc1c[nH]c(S)[nH+]1; 950.5
acetamido: CC(=O)Nc1c[nH]c(S)n1; CC(=O)Nc1c[nH]c(S)[nH+]1; 953.8
phenyl: Sc1nc(-c2ccccc2)c[nH]1; Sc1[nH]cc(-c2ccccc2)[nH+]1; 955.8
hydroxymethyl: OCc1c[nH]c(S)n1; OCc1c[nH]c(S)[nH+]1; 956.1
methyl: Cc1c[nH]c(S)n1; Cc1c[nH]c(S)[nH+]1; 956.3
ethyl: CCc1c[nH]c(S)n1; CCc1c[nH]c(S)[nH+]1; 959.1
isopropyl: CC(C)c1c[nH]c(S)n1; CC(C)c1c[nH]c(S)[nH+]1; 962.7
dimethylamino: CN(C)c1c[nH]c(S)n1; CN(C)c1c[nH]c(S)[nH+]1; 963.1
tert-butyl: CC(C)(C)c1c[nH]c(S)n1; CC(C)(C)c1c[nH]c(S)[nH+]1; 964.0
cyclopropyl: Sc1nc(C2CC2)c[nH]1; Sc1[nH]cc(C2CC2)[nH+]1; 964.1
benzyl: Sc1nc(Cc2ccccc2)c[nH]1; Sc1[nH]cc(Cc2ccccc2)[nH+]1; 971.5
aminomethyl: NCc1c[nH]c(S)n1; NCc1c[nH]c(S)[nH+]1; 972.3